Effects of one substituent (calculated, gas phase, 298.15 K, ±0.5 kcal/mol)

Bond dissociation enthalpy:

| substituent | molecule | product | bond dissociation enthalpy (kcal/mol) |
| --- | --- | --- | --- |
| methyl | CCCCCCOC | [CH2]CCCC + [CH2]OC | 85.8 |
| methoxycarbonyl | COCCCCCC(=O)OC | [CH2]OC + [CH2]CCCC(=O)OC | 86.1 |
| carboxy | COCCCCCC(=O)O | [CH2]OC + [CH2]CCCC(=O)O | 86.2 |
| mercapto | COCCCCCS | [CH2]OC + [CH2]CCCS | 86.5 |
| chloro | COCCCCCCl | [CH2]OC + [CH2]CCCCl | 86.6 |
| ethynyl | C#CCCCCCOC | C#CCCC[CH2] + [CH2]OC | 86.6 |
| hydroxy | COCCCCCO | [CH2]OC + [CH2]CCCO | 86.8 |
| nitro | COCCCCC[N+](=O)[O-] | [CH2]OC + [CH2]CCC[N+](=O)[O-] | 87.0 |

| substituent | molecule | product | bond dissociation enthalpy (kcal/mol) |
| --- | --- | --- | --- |
| 4-cyanophenyl | COCCCc1ccc(C#N)cc1 | [CH2]COC + [CH2]c1ccc(C#N)cc1 | 78.8 |
| cyclopropyl | COCCCC1CC1 | [CH2]COC + [CH2]C1CC1 | 87.4 |
| dihydroxyboryl | COCCCB(O)O | [CH2]COC + [CH2]B(O)O | 88.5 |
| hydroxy | COCCCO | [CH2]COC + [CH2]O | 89.0 |
| tert-butyl | COCCCC(C)(C)C | [CH2]COC + [CH2]C(C)(C)C | 89.6 |
| benzyl | COCCCCc1ccccc1 | [CH2]COC + [CH2]Cc1ccccc1 | 90.4 |
| acetoxy | COCCCOC(C)=O | [CH2]COC + [CH2]OC(C)=O | 90.7 |
| trifluoromethyl | COCCCC(F)(F)F | [CH2]COC + [CH2]C(F)(F)F | 94.3 |

Deprotonation enthalpy:

| substituent | molecule | product | deprotonation enthalpy (kcal/mol) |
| --- | --- | --- | --- |
| hydroxy | CC(=O)OC(C)CO | [CH2-]C(=O)OC(C)CO | 361.6 |
| mercapto | CC(=O)OC(C)CS | [CH2-]C(=O)OC(C)CS | 366.2 |
| fluoromethyl | CC(=O)OC(C)CCF | [CH2-]C(=O)OC(C)CCF | 366.7 |
| fluoro | CC(=O)OC(C)CF | [CH2-]C(=O)OC(C)CF | 366.9 |
| amino | CC(=O)OC(C)CN | [CH2-]C(=O)OC(C)CN | 367.8 |
| ethynyl | C#CCC(C)OC(C)=O | C#CCC(C)OC([CH2-])=O | 367.8 |
| 4-methylphenyl | CC(=O)OC(C)Cc1ccc(C)cc1 | [CH2-]C(=O)OC(C)Cc1ccc(C)cc1 | 368.3 |
| H | CC(=O)OC(C)C | [CH2-]C(=O)OC(C)C | 372.6 |